**Calculated geometry (gas phase, Å, at the energy minimum)**

CC(C)(CO)CS, C5H12OS

19
C5H12OS
H 1.841 -0.442 1.152
H -2.183 0.507 -0.052
H -1.873 -0.268 1.506
H 2.029 1.295 -1.752
H -1.417 1.417 1.259
C 0.836 -0.186 1.485
H 0.802 -1.735 -0.645
H -0.686 -2.080 0.229
H 0.476 -0.979 2.143
C -0.194 -1.360 -0.426
C -0.104 -0.009 0.294
C 0.444 1.061 -0.638
C -1.478 0.440 0.777
H 0.614 1.976 -0.064
H -0.209 -0.849 -2.738
O 1.660 0.594 -1.213
S -1.156 -1.391 -1.965
H 0.891 0.734 2.067
H -0.292 1.274 -1.419

Rotational constants (GHz): 2.594, 1.657, 1.319

C=Cc1ccc(C(N)=O)s1, C7H7NOS

17
C7H7NOS
C -0.321 -0.605 -0.948
C -0.039 2.884 2.144
H -0.801 3.178 1.434
H 0.179 3.569 2.949
O -1.770 -0.263 -2.772
H 1.086 -2.192 -0.489
C 0.411 0.725 1.000
H 1.372 1.468 2.769
S -0.730 0.920 -0.273
H -0.404 -2.975 -1.973
H 1.843 -0.781 1.588
N -0.783 -2.295 -2.603
C -1.032 -1.023 -2.174
C 0.615 1.723 2.037
C 0.661 -1.235 -0.225
C 1.079 -0.473 0.891
H -1.365 -2.625 -3.352

Rotational constants (GHz): 3.075, 0.715, 0.581

CC(=O)Oc1cc(CN)[nH]n1, C6H9N3O2

20
C6H9N3O2
N -1.102 0.165 -1.297
C -0.856 -0.108 -0.027
H 2.423 2.274 -0.908
C 2.399 1.201 -1.104
H 3.520 1.524 -2.785
N 0.074 0.646 -1.742
H 0.189 0.905 -2.705
H 3.115 0.733 -0.423
C 0.468 0.181 0.359
C -1.773 -1.058 1.945
H -3.823 -0.746 2.420
H -3.453 -2.354 1.821
H 0.926 0.048 1.318
H 2.886 0.029 -2.709
H -2.971 -1.903 3.476
C -3.091 -1.550 2.458
O -0.737 -1.063 2.551
O -1.924 -0.603 0.676
N 2.694 1.005 -2.523
C 1.036 0.673 -0.800

Rotational constants (GHz): 3.615, 0.533, 0.473

C(=N/[C@@H]1CC[C@@H]2CCCN[C@@H]2SC1)/N1CO[C@@]23CCC[C@@H]2OC[C@@H]13, C18H29N3O2S

53
C18H29N3O2S
C 0.760 -2.701 -4.504
C 0.601 0.078 -1.356
H 2.822 -3.101 -4.965
H -0.201 2.898 3.720
H 2.166 -0.495 -3.528
H 3.150 -3.181 -2.523
H -4.289 -0.171 3.704
C -1.356 2.387 1.964
H 1.109 -4.349 -3.349
C 3.286 -1.636 -1.100
H 3.768 -1.158 -3.775
C 2.605 -2.247 -2.328
H -3.864 1.616 1.269
C -4.222 1.977 3.971
C -2.702 2.062 3.957
H 4.361 -1.777 -1.234
C 0.800 2.143 0.810
H 1.435 -0.454 0.543
H 3.288 0.459 -1.667
C -0.406 0.209 1.932
C -2.242 1.359 2.667
C -1.013 3.332 3.125
C 1.176 -2.755 -2.104
N -0.289 1.574 1.420
H -0.747 4.342 2.824
H -0.279 0.646 -1.044
H 0.098 -1.836 -4.420
H -2.248 1.556 4.814
H 3.013 -2.231 -0.221
C -4.510 0.730 3.128
H -1.893 2.924 1.182
C 3.065 -0.160 -0.794
H 0.535 -0.143 2.350
C 2.181 -2.230 -4.793
N 0.634 -3.458 -3.261
C -3.510 0.861 1.975
H 3.778 0.139 -0.024
C 2.722 -1.429 -3.612
H -4.636 1.931 4.975
H -4.618 2.865 3.476
H 0.822 3.225 0.932
H -3.335 -0.064 1.428
H -5.545 0.669 2.796
H 1.207 -3.476 -1.285
H 2.198 -1.632 -5.705
H 0.947 0.521 -2.289
H -0.753 -0.485 1.158
O -1.330 0.307 2.988
N 1.736 1.625 0.112
H 0.381 -3.324 -5.314
C 1.683 0.217 -0.283
O -2.219 3.400 3.867
S -0.124 -1.555 -1.611

Rotational constants (GHz): 0.545, 0.102, 0.092